Computed positions (Å), molecules relaxed and distorted. Atoms in the order of the SMILES, hydrogens last

**N[C@@H](C(=O)NCC1CC1)C1CC1**

Relaxed:
atom x y z
N1 -1.07 0.45 -1.87
C2 -1.46 -0.56 -0.89
C3 -0.33 -0.84 0.10
O4 -0.29 -1.88 0.74
N5 0.57 0.15 0.23
C6 1.68 0.07 1.16
C7 2.75 1.06 0.81
C8 3.72 0.72 -0.28
C9 4.17 0.75 1.15
C10 -2.66 -0.08 -0.14
C11 -3.53 -1.07 0.56
C12 -4.03 -0.39 -0.68
H13 -0.45 0.05 -2.57
H14 -1.89 0.78 -2.36
H15 -1.70 -1.54 -1.33
H16 0.46 0.95 -0.38
H17 1.33 0.23 2.18
H18 2.08 -0.95 1.12
H19 2.45 2.10 0.88
H20 4.06 1.51 -0.94
H21 3.61 -0.25 -0.75
H22 4.81 1.56 1.47
H23 4.36 -0.20 1.63
H24 -2.54 0.89 0.33
H25 -3.24 -2.11 0.50
H26 -3.97 -0.78 1.51
H27 -4.81 0.35 -0.58
H28 -4.08 -0.98 -1.59

1.73 eV higher:
atom x y z
N1 -1.03 0.41 -1.89
C2 -1.44 -0.53 -0.88
C3 -0.30 -0.85 0.17
O4 -0.26 -1.91 0.67
N5 0.56 0.14 0.17
C6 1.72 -0.01 1.18
C7 2.74 1.06 0.70
C8 3.82 0.66 -0.28
C9 4.14 0.76 1.20
C10 -2.70 -0.08 -0.13
C11 -3.54 -1.08 0.54
C12 -3.96 -0.44 -0.73
H13 -0.45 0.10 -2.59
H14 -1.91 0.76 -2.35
H15 -1.72 -1.62 -1.36
H16 0.48 0.96 -0.35
H17 1.29 0.18 2.18
H18 2.12 -0.96 1.07
H19 2.48 2.06 0.86
H20 3.98 1.47 -0.96
H21 3.62 -0.25 -0.72
H22 4.84 1.52 1.46
H23 4.33 -0.18 1.68
H24 -2.58 0.88 0.34
H25 -3.19 -2.18 0.52
H26 -3.98 -0.76 1.45
H27 -4.86 0.29 -0.65
H28 -4.10 -0.99 -1.57

**C=C(C)[C@@H]1C(=O)N[C@H]1c1ccc(F)cc1**

5.26 eV higher:
atom x y z
C1 -1.87 -2.41 -0.42
C2 -0.66 -2.38 -0.49
C3 0.37 -3.44 -0.21
C4 -0.18 -0.98 -1.01
C5 1.14 -1.00 -1.82
O6 1.48 -1.58 -2.76
N7 1.90 -0.22 -0.97
C8 0.81 -0.32 -0.09
C9 0.39 1.14 0.47
C10 -0.22 1.36 1.71
C11 -0.75 2.68 2.18
C12 -0.60 3.73 1.27
F13 -1.05 4.81 1.60
C14 0.03 3.54 -0.08
C15 0.48 2.19 -0.38
H16 -2.49 -3.35 -0.10
H17 -2.72 -1.72 -0.75
H18 -0.16 -4.38 0.32
H19 0.93 -3.73 -1.01
H20 0.96 -3.05 0.57
H21 -0.88 -0.38 -1.44
H22 2.83 0.02 -0.88
H23 1.07 -0.82 1.02
H24 -0.34 0.49 2.33
H25 -1.20 2.83 2.98
H26 0.10 4.36 -0.58
H27 0.88 2.12 -1.38

Relaxed:
atom x y z
C1 -2.01 -2.47 -0.43
C2 -0.69 -2.29 -0.49
C3 0.29 -3.37 -0.13
C4 -0.12 -0.98 -0.93
C5 1.14 -1.04 -1.83
O6 1.43 -1.55 -2.88
N7 1.85 -0.28 -0.93
C8 0.80 -0.20 0.07
C9 0.35 1.18 0.46
C10 -0.22 1.39 1.72
C11 -0.69 2.64 2.08
C12 -0.58 3.68 1.18
F13 -1.02 4.89 1.53
C14 -0.01 3.51 -0.07
C15 0.46 2.25 -0.42
H16 -2.43 -3.40 -0.11
H17 -2.69 -1.68 -0.71
H18 -0.23 -4.26 0.23
H19 0.89 -3.64 -1.00
H20 0.98 -3.04 0.64
H21 -0.88 -0.34 -1.36
H22 2.83 -0.03 -0.91
H23 1.02 -0.79 0.97
H24 -0.30 0.56 2.41
H25 -1.14 2.82 3.05
H26 0.07 4.35 -0.74
H27 0.91 2.10 -1.39